Computed enthalpies of isomers of C10H13NOS (gas phase, 298.15 K, machine-learned potential, ±0.6 kcal/mol)

isomer,ΔH relative to the lowest isomer listed (kcal/mol)
C/N=C(\Cc1ccccc1)[S@@](C)=O,41.6
CCNC(=O)c1cccc(SC)c1,0.0